# Electron affinities of radicals (computed, gas phase, 298.15 K, ±2 kJ/mol)

radical	anion	electron affinity (kJ/mol)
[C]#CCNS(=O)(=O)c1cccc(O)c1	[C-]#CCNS(=O)(=O)c1cccc(O)c1	401.9
C#CC[N]S(=O)(=O)c1cccc(O)c1	C#CC[N-]S(=O)(=O)c1cccc(O)c1	326.9
C#CCNS(=O)(=O)c1cccc([O])c1	C#CCNS(=O)(=O)c1cccc([O-])c1	289.6
[C]#CCNS(=O)(=O)c1cccc(OC(C)=O)c1	[C-]#CCNS(=O)(=O)c1cccc(OC(C)=O)c1	350.8
C#CC[N]S(=O)(=O)c1cccc(OC(C)=O)c1	C#CC[N-]S(=O)(=O)c1cccc(OC(C)=O)c1	333.2
C#CCNS(=O)(=O)c1cccc(OC([CH2])=O)c1	C#CCNS(=O)(=O)c1cccc(OC([CH2-])=O)c1	257.7
[C]#CCNS(=O)(=O)c1cccc(OC)c1	[C-]#CCNS(=O)(=O)c1cccc(OC)c1	370.1
C#CC[N]S(=O)(=O)c1cccc(OC)c1	C#CC[N-]S(=O)(=O)c1cccc(OC)c1	322.8
C#CC[N]S(=O)(=O)c1cccc(S)c1	C#CC[N-]S(=O)(=O)c1cccc(S)c1	333.3
C#CCNS(=O)(=O)c1cccc([S])c1	C#CCNS(=O)(=O)c1cccc([S-])c1	284.1